Computed geometry (gas phase, Å, at the energy minimum)

**OB(O)C[C@H](Br)C(F)F, C3H6BBrF2O2**

15
OB(O)C[C@H](Br)C(F)F
H 1.59 -0.06 0.16
H -2.55 1.74 -0.11
H 1.79 -2.43 -0.61
H -0.65 -0.35 1.29
F 0.97 -2.31 1.20
O -1.79 2.28 0.08
B -0.63 1.57 0.26
Br 0.89 -0.15 -2.20
C 0.74 -0.54 -0.30
F -0.18 -2.70 -0.61
C 0.90 -2.04 -0.13
C -0.57 -0.01 0.26
H 0.38 3.20 0.49
H -1.40 -0.46 -0.28
O 0.51 2.26 0.50

Rotational constants (GHz): 1.194, 0.812, 0.578

**OB(O)C[C@H](Br)[C@H]1CO1, C4H8BBrO3**

17
OB(O)C[C@H](Br)[C@H]1CO1
C -0.50 -0.80 1.07
H 1.81 0.58 0.64
B 1.16 0.53 -1.46
Br -0.48 1.60 2.44
H -2.68 -0.79 0.79
C -1.82 -1.41 1.05
H 2.23 0.80 -3.04
O 2.16 1.14 -2.15
H -1.18 1.00 0.15
H 1.13 2.07 0.07
O 0.40 -0.39 -2.11
H -2.02 -2.28 1.65
H 0.27 -1.23 1.69
O -0.90 -1.64 -0.03
C -0.32 0.65 0.73
C 0.99 0.99 0.05
H -0.24 -0.85 -1.55

Rotational constants (GHz): 1.517, 0.683, 0.486

**OB(O)C[C@H](Br)[C@@H]1CO1, C4H8BBrO3**

17
OB(O)C[C@H](Br)[C@@H]1CO1
H -0.08 0.79 1.54
C -1.75 -0.36 -0.32
C -1.96 -1.77 -0.68
H -1.14 -2.33 -1.10
H 1.72 2.09 -0.68
Br -0.69 2.12 -1.09
H 0.10 -0.21 -1.35
H 0.44 -0.82 1.12
C 0.43 0.22 0.77
H -2.72 -2.33 -0.16
B 1.94 0.71 0.68
H -2.36 0.08 0.46
O 2.41 1.67 -0.15
O 2.82 0.11 1.53
C -0.40 0.26 -0.50
O -2.45 -0.71 -1.51
H 3.70 0.48 1.45

Rotational constants (GHz): 1.374, 0.784, 0.525

**OB(O)C[C@H](O)Br, C2H6BBrO3**

13
OB(O)C[C@H](O)Br
B -0.06 -0.27 -1.06
Br -1.55 1.54 1.19
C 0.08 0.39 1.43
H 1.72 -0.21 0.23
O -0.19 0.22 -2.32
H 0.62 0.92 2.21
H 0.23 1.08 -2.44
O -0.25 -0.85 1.91
H 1.10 1.40 -0.15
C 0.81 0.38 0.09
H -1.22 -1.77 -1.50
H -0.61 -1.37 1.18
O -0.69 -1.45 -0.77

Rotational constants (GHz): 2.472, 1.149, 0.954

**O[C@H](Br)CCCl, C3H6BrClO**

12
O[C@H](Br)CCCl
C -0.14 -0.41 -0.64
C -0.81 -1.13 0.52
H 1.49 0.51 0.45
H -1.42 -0.46 1.11
Cl 0.41 -1.84 1.63
O -0.20 1.68 0.42
H 0.31 2.40 0.80
H -1.41 -1.96 0.16
H -0.92 -0.07 -1.33
C 0.65 0.78 -0.18
H 0.51 -1.10 -1.18
Br 1.53 1.60 -1.76

Rotational constants (GHz): 4.361, 0.695, 0.666

**OCC(Br)Br, C2H4Br2O**

9
OCC(Br)Br
C 0.23 0.81 -0.07
H -0.21 -1.05 -1.02
Br 1.32 1.45 -1.52
Br -1.58 1.50 -0.19
H 0.64 1.22 0.85
C 0.21 -0.70 -0.07
H 1.24 -1.05 -0.01
O -0.47 -1.22 1.05
H -1.39 -0.96 0.98

Rotational constants (GHz): 2.463, 1.151, 0.804